## Calculated bond strengths (isolated molecules, 298.15 K, machine-learned potential, ±1.8 kJ/mol)

### CON=CC=C[SiH3]

bond  radicals formed                          bond dissociation enthalpy (kJ/mol)
N-O   methoxy radical, C[O] + [N]=CC=C[SiH3]   234
C-O   methyl radical, [CH3] + [O]N=CC=C[SiH3]  265
Si-H  CON=CC=C[SiH2] + hydrogen atom, [H]      374
C-H   [CH2]ON=CC=C[SiH3] + hydrogen atom, [H]  409
C-Si  [CH]=CC=NOC + [SiH3]                     411
C-H   CON=C[C]=C[SiH3] + hydrogen atom, [H]    419
C-H   CON=CC=[C][SiH3] + hydrogen atom, [H]    437
C-H   CON=[C]C=C[SiH3] + hydrogen atom, [H]    443
C-C   [CH]=NOC + [CH]=C[SiH3]                  457

### C=Cc1ncn[nH]1

bond  radicals formed                        bond dissociation enthalpy (kJ/mol)
N-H   C=CC1=NC=N[N]1 + hydrogen atom, [H]    423
C-H   C=[C]c1ncn[nH]1 + hydrogen atom, [H]   452
C-H   [CH]=Cc1ncn[nH]1 + hydrogen atom, [H]  466
C-H   C=Cc1n[c]n[nH]1 + hydrogen atom, [H]   496
C-C   vinyl radical, [CH]=C + [c]1ncn[nH]1   518

### O=P(O)(O)CCF

bond  radicals formed                       bond dissociation enthalpy (kJ/mol)
C-C   [CH2]P(=O)(O)O + [CH2]F               385
C-P   O=[P](O)O + [CH2]CF                   388
C-H   O=P(O)(O)C[CH]F + hydrogen atom, [H]  419
C-H   O=P(O)(O)[CH]CF + hydrogen atom, [H]  424
C-F   [CH2]CP(=O)(O)O + fluorine atom, [F]  469
O-H   [O]P(=O)(O)CCF + hydrogen atom, [H]   484
O-P   O=[P](O)CCF + hydroxyl radical, [OH]  511

### Oc1ncsn1

bond  radicals formed                     bond dissociation enthalpy (kJ/mol)
O-H   [O]c1ncsn1 + hydrogen atom, [H]     392
C-H   Oc1n[c]sn1 + hydrogen atom, [H]     473
C-O   hydroxyl radical, [OH] + [c]1ncsn1  492

### CC(O)CO

bond  radicals formed                      bond dissociation enthalpy (kJ/mol)
C-C   C[CH]O + [CH2]O                      356
C-C   methyl radical, [CH3] + O[CH]CO      363
C-H   C[C](O)CO + hydrogen atom, [H]       391
C-H   CC(O)[CH]O + hydrogen atom, [H]      403
C-O   [CH2]C(C)O + hydroxyl radical, [OH]  403
C-O   C[CH]CO + hydroxyl radical, [OH]     408
C-H   [CH2]C(O)CO + hydrogen atom, [H]     427
O-H   CC(O)C[O] + hydrogen atom, [H]       441
O-H   CC([O])CO + hydrogen atom, [H]       444

### COC(C)OC

bond  radicals formed                    bond dissociation enthalpy (kJ/mol)
C-O   methyl radical, [CH3] + COC(C)[O]  346
C-O   methoxy radical, C[O] + C[CH]OC    371
C-C   CO[CH]OC + methyl radical, [CH3]   374
C-H   CO[C](C)OC + hydrogen atom, [H]    402
C-H   [CH2]OC(C)OC + hydrogen atom, [H]  402
C-H   [CH2]C(OC)OC + hydrogen atom, [H]  431

### COCC(=O)CCC=O

bond  radicals formed                          bond dissociation enthalpy (kJ/mol)
C-C   [CH2]C(=O)COC + [CH2]C=O                 326
C-O   methoxy radical, C[O] + [CH2]C(=O)CCC=O  329
C-C   [CH2]OC + O=[C]CCC=O                     337
C-O   methyl radical, [CH3] + [O]CC(=O)CCC=O   346
C-H   CO[CH]C(=O)CCC=O + hydrogen atom, [H]    353
C-C   [CH2]CC(=O)COC + formyl radical, [CH]=O  355
C-C   COC[C]=O + [CH2]CC=O                     357
C-H   COCC(=O)CC[C]=O + hydrogen atom, [H]     377
C-H   COCC(=O)C[CH]C=O + hydrogen atom, [H]    386
C-H   COCC(=O)[CH]CC=O + hydrogen atom, [H]    389
C-H   [CH2]OCC(=O)CCC=O + hydrogen atom, [H]   405